Reaction thermochemistry (calculated, gas phase, 298.15 K, ±3 kJ/mol)

| reaction | type | ΔH (kJ/mol) | Gibbs energy of reaction (kJ/mol) |
| --- | --- | --- | --- |
| CC(C)CC(=O)OCS(C)(=O)=O + ClCl (chlorine) = CC(CCl)CC(=O)OCS(C)(=O)=O + Cl (hydrogen chloride) | chlorination of a saturated carbon | -127.0 | -122.4 |
| CC(C)CC(=O)OCS(C)(=O)=O + ClCl (chlorine) = CC(C)CC(=O)OCS(=O)(=O)CCl + Cl (hydrogen chloride) | chlorination of a saturated carbon | -96.0 | -92.0 |
| CC(C)CC(=O)OCS(C)(=O)=O + C (methane) = CC (ethane) + CCCC(=O)OCS(C)(=O)=O | exchange of groups with methane | 19.5 | 15.3 |
| CC(C)CC(=O)OCS(C)(=O)=O + C (methane) = CC(=O)OCS(C)(=O)=O + CC(C)C (isobutane) | exchange of groups with methane | 13.0 | 3.4 |
| CC(C)CC(=O)OCS(C)(=O)=O + O (water) = CC(C)CC(=O)O + CS(=O)(=O)CO | hydrolysis of the C(=O)-O bond | 0.1 | -8.5 |
| CC(C)CC(=O)OC[N+](=O)[O-] + 3 [H][H] (hydrogen) = CC(C)CC(=O)OCN + 2 O (water) | reduction of the nitro group with hydrogen | -460.2 | -448.0 |
| CC(C)CC(=O)OC[N+](=O)[O-] + C (methane) = CCC(C)C + O=COC[N+](=O)[O-] | exchange of groups with methane | 50.8 | 40.7 |
| CC(C)CC(=O)OC[N+](=O)[O-] + ClCl (chlorine) = CC(C)(Cl)CC(=O)OC[N+](=O)[O-] + Cl (hydrogen chloride) | chlorination of a saturated carbon | -131.8 | -126.6 |
| CC(C)CC(=O)OC[N+](=O)[O-] + ClCl (chlorine) = CC(C)C(Cl)C(=O)OC[N+](=O)[O-] + Cl (hydrogen chloride) | chlorination of a saturated carbon | -107.7 | -104.5 |
| CC(C)CC(=O)OC[N+](=O)[O-] + O (water) = CC(C)CC(=O)O + O=[N+]([O-])CO | hydrolysis of the C(=O)-O bond | 2.0 | -6.1 |
| CC(C)CC(=O)OCc1ccccc1 + C (methane) = CC(=O)OCc1ccccc1 + CC(C)C (isobutane) | exchange of groups with methane | 12.9 | 1.9 |
| CC(C)CC(=O)OCc1ccccc1 + ClCl (chlorine) = CC(C)CC(=O)OCc1ccccc1Cl + Cl (hydrogen chloride) | chlorination of the aromatic ring | -124.2 | -120.1 |
| CC(C)CC(=O)OCc1ccccc1 + ClCl (chlorine) = CC(C)CC(=O)OC(Cl)c1ccccc1 + Cl (hydrogen chloride) | chlorination of a saturated carbon | -121.5 | -120.5 |
| CC(C)CC(=O)OCc1ccccc1 + O (water) = CC(C)CC(=O)O + OCc1ccccc1 (benzyl alcohol) | hydrolysis of the C(=O)-O bond | 19.5 | 8.5 |
| CC(C)CC(=O)OCc1ccccc1 + O[N+](=O)[O-] (nitric acid) = CC(C)CC(=O)OCc1ccccc1[N+](=O)[O-] + O (water) | nitration of the aromatic ring with nitric acid | -117.3 | -109.4 |
| CC(C)CC(=O)OCc1ccccc1 + C (methane) = CCC(C)C + O=COCc1ccccc1 | exchange of groups with methane | 46.1 | 34.6 |
| CC(C)CC(=O)OCc1ccccc1 + O[N+](=O)[O-] (nitric acid) = CC(C)CC(=O)OCc1ccc([N+](=O)[O-])cc1 + O (water) | nitration of the aromatic ring with nitric acid | -127.0 | -120.5 |
| CC(C)CC(=O)OCc1ccccc1 + ClCl (chlorine) = CC(C)(Cl)CC(=O)OCc1ccccc1 + Cl (hydrogen chloride) | chlorination of a saturated carbon | -135.3 | -129.7 |
| CC(C)COC(=O)CC(=O)OO + [H][H] (hydrogen) = CC(C)COC(=O)CC(=O)O + O (water) | reduction of the hydroperoxide with hydrogen | -331.3 | -341.2 |
| CC(C)COC(=O)CC(=O)OO + C (methane) = CC(C)C (isobutane) + COC(=O)CC(=O)OO | exchange of groups with methane | 25.5 | 18.1 |
| CC(C)COC(=O)CC(=O)OO + ClCl (chlorine) = CC(C)(Cl)COC(=O)CC(=O)OO + Cl (hydrogen chloride) | chlorination of a saturated carbon | -136.1 | -130.0 |
| CC(C)COC(=O)CC(=O)OO + O (water) = CC(C)CO + O=C(O)CC(=O)OO | hydrolysis of the C(=O)-O bond | 25.1 | 17.0 |
| CC(C)COC(=O)CC(=O)OO + CSC (dimethyl sulfide) = CC(C)COC(=O)CC(=O)O + CS(C)=O (dimethyl sulfoxide) | oxidation of dimethyl sulfide by the hydroperoxide | -203.7 | -202.8 |
| CC(C)COC(=O)CC(=O)OO + ClCl (chlorine) = CC(CCl)COC(=O)CC(=O)OO + Cl (hydrogen chloride) | chlorination of a saturated carbon | -115.7 | -111.9 |
| CC(C)COC(=O)CC(=O)OO + C (methane) = CC(=O)OCC(C)C + CC(=O)OO (peracetic acid) | exchange of groups with methane | -6.1 | -20.4 |
| CC(C)COC(=O)CC(F)(F)F + ClCl (chlorine) = CC(C)(Cl)COC(=O)CC(F)(F)F + Cl (hydrogen chloride) | chlorination of a saturated carbon | -134.7 | -129.7 |
| CC(C)COC(=O)CC(F)(F)F + C (methane) = CCC(=O)OCC(C)C + FC(F)F (fluoroform) | exchange of groups with methane | 21.6 | 11.6 |
| CC(C)COC(=O)CC(F)(F)F + ClCl (chlorine) = CC(CCl)COC(=O)CC(F)(F)F + Cl (hydrogen chloride) | chlorination of a saturated carbon | -120.7 | -116.7 |
| CC(C)COC(=O)CC(F)(F)F + O (water) = CC(C)CO + O=C(O)CC(F)(F)F | hydrolysis of the C(=O)-O bond | 22.8 | 14.5 |
| CC(C)COC(=O)CC(N)=O + O (water) = CC(C)CO + NC(=O)CC(=O)O | hydrolysis of the C(=O)-O bond | 22.7 | 15.0 |
| CC(C)COC(=O)CC(N)=O + ClCl (chlorine) = CC(C)COC(=O)C(Cl)C(N)=O + Cl (hydrogen chloride) | chlorination of a saturated carbon | -92.9 | -90.9 |
| CC(C)COC(=O)CC(N)=O + C (methane) = CC (ethane) + CCCOC(=O)CC(N)=O | exchange of groups with methane | 18.5 | 14.1 |
| CC(C)COC(=O)CC(N)=O + C (methane) = CCC(=O)OCC(C)C + NC=O (formamide) | exchange of groups with methane | 36.3 | 24.3 |
| CC(C)COC(=O)CC(N)=O + O (water) = CC(C)COC(=O)CC(=O)O + N (ammonia) | hydrolysis of the C(=O)-N bond | 14.3 | 14.9 |
| CC(C)COC(=O)CC(N)=O + ClCl (chlorine) = CC(CCl)COC(=O)CC(N)=O + Cl (hydrogen chloride) | chlorination of a saturated carbon | -119.4 | -115.4 |
| CC(C)COC(=O)CCN + C (methane) = CC(=O)OCC(C)C + CCN (ethylamine) | exchange of groups with methane | 16.9 | 4.6 |
| CC(C)COC(=O)CCN + ClCl (chlorine) = CC(C)C(Cl)OC(=O)CCN + Cl (hydrogen chloride) | chlorination of a saturated carbon | -127.9 | -124.6 |
| CC(C)COC(=O)CCN + O (water) = CC(C)CO + NCCC(=O)O | hydrolysis of the C(=O)-O bond | 20.0 | 13.0 |
| CC(C)COC(=O)CCN + ClCl (chlorine) = CC(C)COC(=O)CC(N)Cl + Cl (hydrogen chloride) | chlorination of a saturated carbon | -142.5 | -136.8 |
| CC(C)COC(=O)CCN + C (methane) = CCC(=O)OCC(C)C + CN (methylamine) | exchange of groups with methane | 24.0 | 13.7 |
| CC(C)COC(=O)CCc1ccccc1 + ClCl (chlorine) = CC(C)COC(=O)CCc1cccc(Cl)c1 + Cl (hydrogen chloride) | chlorination of the aromatic ring | -122.1 | -120.2 |
| CC(C)COC(=O)CCc1ccccc1 + O (water) = CC(C)CO + O=C(O)CCc1ccccc1 | hydrolysis of the C(=O)-O bond | 26.6 | 15.9 |
| CC(C)COC(=O)CCc1ccccc1 + C (methane) = CC(C)COC=O + CCCc1ccccc1 | exchange of groups with methane | 47.6 | 31.8 |
| CC(C)COC(=O)CCc1ccccc1 + O[N+](=O)[O-] (nitric acid) = CC(C)COC(=O)CCc1ccccc1[N+](=O)[O-] + O (water) | nitration of the aromatic ring with nitric acid | -118.0 | -110.0 |
| CC(C)COC(=O)CCc1ccccc1 + ClCl (chlorine) = CC(C)COC(=O)C(Cl)Cc1ccccc1 + Cl (hydrogen chloride) | chlorination of a saturated carbon | -108.5 | -104.7 |
| CC(C)COC(=O)CCc1ccccc1 + ClCl (chlorine) = CC(C)COC(=O)CCc1ccc(Cl)cc1 + Cl (hydrogen chloride) | chlorination of the aromatic ring | -122.2 | -120.7 |
| CC(C)COC(=O)CCc1ccccc1 + O[N+](=O)[O-] (nitric acid) = CC(C)COC(=O)CCc1ccc([N+](=O)[O-])cc1 + O (water) | nitration of the aromatic ring with nitric acid | -130.9 | -123.4 |
| CC(C)COC(=O)CCc1ccccc1 + ClCl (chlorine) = CC(C)COC(=O)CC(Cl)c1ccccc1 + Cl (hydrogen chloride) | chlorination of a saturated carbon | -121.9 | -119.3 |
| CC(C)COC(=O)CCl + O (water) = CC(C)CO + O=C(O)CCl | hydrolysis of the C(=O)-O bond | 22.2 | 14.7 |
| CC(C)COC(=O)CCl + ClCl (chlorine) = CC(C)(Cl)COC(=O)CCl + Cl (hydrogen chloride) | chlorination of a saturated carbon | -134.1 | -130.4 |
| CC(C)COC(=O)CCl + ClCl (chlorine) = CC(C)COC(=O)C(Cl)Cl + Cl (hydrogen chloride) | chlorination of a saturated carbon | -100.8 | -97.5 |
| CC(C)COC(=O)CCl + C (methane) = CCC (propane) + CCOC(=O)CCl | exchange of groups with methane | 18.7 | 9.9 |
| CC(C)COC(=O)CCl + O (water) = CC(C)COC(=O)CO + Cl (hydrogen chloride) | exchange of chlorine for hydroxyl | 4.2 | 6.3 |
| CC(C)COC(=O)CCl + C (methane) = CC (ethane) + CCCOC(=O)CCl | exchange of groups with methane | 19.2 | 14.7 |
| CC(C)COC(=O)CN + C (methane) = CCC (propane) + CCOC(=O)CN | exchange of groups with methane | 18.2 | 10.2 |
| CC(C)COC(=O)CN + ClCl (chlorine) = CC(CCl)COC(=O)CN + Cl (hydrogen chloride) | chlorination of a saturated carbon | -116.6 | -114.2 |
| CC(C)COC(=O)CN + O (water) = CC(C)CO + NCC(=O)O (glycine) | hydrolysis of the C(=O)-O bond | 20.0 | 13.8 |
| CC(C)COC(=O)CN + ClCl (chlorine) = CC(C)C(Cl)OC(=O)CN + Cl (hydrogen chloride) | chlorination of a saturated carbon | -128.4 | -125.1 |
| CC(C)COC(=O)COP(=O)(O)O + O (water) = CC(C)CO + O=C(O)COP(=O)(O)O | hydrolysis of the C(=O)-O bond | 25.0 | 15.4 |
| CC(C)COC(=O)COP(=O)(O)O + ClCl (chlorine) = CC(C)COC(=O)C(Cl)OP(=O)(O)O + Cl (hydrogen chloride) | chlorination of a saturated carbon | -104.6 | -102.6 |
| CC(C)COC(=O)COP(=O)(O)O + O (water) = CC(C)COC(=O)CO + O=P(O)(O)O (phosphoric acid) | hydrolysis of the phosphate | 16.0 | 3.3 |
| CC(C)COC(=O)COP(=O)(O)O + ClCl (chlorine) = CC(CCl)COC(=O)COP(=O)(O)O + Cl (hydrogen chloride) | chlorination of a saturated carbon | -114.5 | -112.6 |
| CC(C)COC(=O)COP(=O)(O)O + C (methane) = CC(=O)OCC(C)C + COP(=O)(O)O (methyl phosphate) | exchange of groups with methane | 25.1 | 3.2 |
| CC(C)COC(=O)CO[N+](=O)[O-] + C (methane) = CC (ethane) + CCCOC(=O)CO[N+](=O)[O-] | exchange of groups with methane | 18.6 | 12.8 |
| CC(C)COC(=O)CO[N+](=O)[O-] + ClCl (chlorine) = CC(C)(Cl)COC(=O)CO[N+](=O)[O-] + Cl (hydrogen chloride) | chlorination of a saturated carbon | -134.6 | -131.1 |
| CC(C)COC(=O)CO[N+](=O)[O-] + ClCl (chlorine) = CC(C)COC(=O)C(Cl)O[N+](=O)[O-] + Cl (hydrogen chloride) | chlorination of a saturated carbon | -97.4 | -95.1 |
| CC(C)COC(=O)CO[N+](=O)[O-] + O (water) = CC(C)CO + O=C(O)CO[N+](=O)[O-] | hydrolysis of the C(=O)-O bond | 24.4 | 15.6 |
| CC(C)COC(=O)CO[N+](=O)[O-] + O (water) = CC(C)COC(=O)CO + O[N+](=O)[O-] (nitric acid) | hydrolysis of the nitrate | 9.5 | 0.5 |
| CC(C)COC(=O)CO[N+](=O)[O-] + C (methane) = CCC (propane) + CCOC(=O)CO[N+](=O)[O-] | exchange of groups with methane | 19.3 | 10.3 |